Deprotonation enthalpies (computed, isolated molecules, 298.15 K, machine-learned potential, ±0.02 eV)

Sc1ccnc(Cl)c1:

ion formed: atom, deprotonation enthalpy (eV)
- [S-]c1ccnc(Cl)c1: S, 14.127

CCOc1cn[nH]c1:

- CCOc1cn[n-]c1: N, 15.364

OCC1C2C=CC=CC21:

- [O-]CC1C2C=CC=CC21: O, 15.987

C=CC(CO)N=C=O:

- C=CC(C[O-])N=C=O: O, 15.673

CSCOB(O)O:

- CSCOB([O-])O: O, 15.248

O=C(O)CC=S:

- O=C(O)[CH-]C=S: C, 14.067
- O=C([O-])CC=S: O, 14.443

COc1cscc1CN:

- COc1cscc1C[NH-]: N, 16.891